# Calculated isomers (isolated molecules, 298.15 K)

## C7H13N (±0.016 eV)

{"isomer": "C=C[C@H]1CCCNC1", "enthalpy_above_the_lowest_of_these_ev": 0.000}
{"isomer": "C1CC[C@H]2NC[C@H]2C1", "enthalpy_above_the_lowest_of_these_ev": 0.147}
{"isomer": "C1C[C@H]2CC[C@H]2CN1", "enthalpy_above_the_lowest_of_these_ev": 0.279}

## C12H16N2O3 (±0.03 eV)

{"isomer": "CC(=O)O[C@H](NC(=O)c1ccccc1)N(C)C", "enthalpy_above_the_lowest_of_these_ev": 0.000}
{"isomer": "COC(=O)c1cccc(C(=O)NCN(C)C)c1", "enthalpy_above_the_lowest_of_these_ev": 0.239}
{"isomer": "COC(=O)CNC(=O)c1cccc(N(C)C)c1", "enthalpy_above_the_lowest_of_these_ev": 0.274}
{"isomer": "COC(=O)[C@H](NC(=O)c1ccccc1)N(C)C", "enthalpy_above_the_lowest_of_these_ev": 0.352}
{"isomer": "CC(C)(C)c1cccc(C(=O)NC[N+](=O)[O-])c1", "enthalpy_above_the_lowest_of_these_ev": 2.412}

## C7H15NS (±0.008 eV)

{"isomer": "CS[C@H](C)[C@@H]1CCNC1", "enthalpy_above_the_lowest_of_these_ev": 0.000}
{"isomer": "CS[C@H](C)[C@H]1CCNC1", "enthalpy_above_the_lowest_of_these_ev": 0.017}

## C3H4N4O3S (±0.009 eV)

{"isomer": "NS(=O)(=O)/C=C/c1nnon1", "enthalpy_above_the_lowest_of_these_ev": 0.000}
{"isomer": "NS(=O)(=O)/C=C\\c1nnon1", "enthalpy_above_the_lowest_of_these_ev": 0.171}